# Vibrations, computed (isolated molecules, harmonic)

## C[C@@H](O)N1C[C@@H](O)[C@H]2[C@@](C)(CC[C@]2(CCO)N(C)c2c[nH]nn2)C1, C16H29N5O3

Vibrational wavenumbers, cm⁻¹: 28, 48, 56, 64, 74, 92, 121, 124, 141, 159, 174, 191, 205, 223, 227, 227, 239, 246, 262, 279, 286, 298, 311, 337, 354, 382, 388, 404, 422, 446, 453, 471, 479, 483, 500, 521, 532, 577, 583, 588, 616, 647, 692, 707, 716, 756, 765, 797, 822, 864, 865, 876, 920, 922, 941, 952, 955, 975, 978, 981, 1000, 1001, 1026, 1033, 1049, 1051, 1056, 1082, 1094, 1102, 1111, 1114, 1128, 1137, 1141, 1150, 1162, 1170, 1176, 1188, 1199, 1206, 1222, 1236, 1252, 1254, 1266, 1278, 1287, 1293, 1305, 1318, 1327, 1331, 1344, 1355, 1361, 1362, 1372, 1375, 1395, 1398, 1400, 1413, 1415, 1425, 1452, 1459, 1461, 1477, 1489, 1490, 1493, 1494, 1501, 1503, 1504, 1508, 1510, 1515, 1516, 1524, 1527, 1601, 2941, 2956, 2994, 3005, 3020, 3036, 3038, 3040, 3047, 3050, 3051, 3051, 3071, 3075, 3080, 3092, 3108, 3116, 3122, 3125, 3131, 3141, 3147, 3169, 3288, 3627, 3670, 3815, 3824
Zero-point energy: 1219.9 kJ/mol
Entropy at 298.15 K (vibrations below 60 cm^-1 counted as 60): 660.7 J/(mol K)
Rotational constants (GHz): 0.368, 0.176, 0.151

## C[C@@H](O)NN(/C=N/O)c1nc2c([nH]1)OC[C@H]2C(F)(F)F, C9H12F3N5O3

Vibrational wavenumbers, cm⁻¹: 28, 38, 49, 57, 69, 87, 129, 137, 156, 195, 213, 236, 259, 265, 276, 286, 297, 322, 336, 348, 393, 406, 421, 434, 518, 533, 548, 588, 610, 630, 648, 682, 702, 718, 724, 750, 796, 804, 814, 871, 885, 952, 965, 971, 994, 1000, 1016, 1042, 1079, 1138, 1152, 1164, 1178, 1183, 1212, 1234, 1249, 1255, 1292, 1312, 1312, 1354, 1371, 1377, 1384, 1412, 1425, 1449, 1470, 1482, 1500, 1507, 1514, 1533, 1537, 1606, 1688, 1706, 3048, 3074, 3084, 3095, 3128, 3147, 3163, 3194, 3497, 3527, 3561, 3856
Zero-point energy: 625.9 kJ/mol
Entropy at 298.15 K (vibrations below 60 cm^-1 counted as 60): 584.2 J/(mol K)
Rotational constants (GHz): 0.532, 0.211, 0.169

## C[C@@H](O)O/C(=N\O)[C@H](CP(C)C)C1(Br)CNC1, C10H20BrN2O3P

Vibrational wavenumbers, cm⁻¹: 40, 47, 49, 64, 91, 104, 115, 130, 161, 166, 201, 202, 207, 218, 235, 238, 242, 269, 276, 302, 308, 315, 330, 369, 394, 404, 468, 485, 536, 573, 646, 683, 723, 725, 746, 762, 804, 827, 830, 846, 866, 906, 921, 925, 932, 942, 959, 968, 981, 989, 1018, 1044, 1070, 1091, 1122, 1132, 1147, 1176, 1193, 1200, 1243, 1263, 1294, 1306, 1317, 1330, 1337, 1346, 1360, 1365, 1370, 1404, 1408, 1414, 1454, 1466, 1470, 1476, 1485, 1494, 1497, 1500, 1520, 1549, 1699, 3022, 3026, 3030, 3061, 3066, 3076, 3079, 3091, 3094, 3110, 3112, 3126, 3128, 3132, 3137, 3143, 3165, 3427, 3540, 3843
Zero-point energy: 804.4 kJ/mol
Entropy at 298.15 K (vibrations below 60 cm^-1 counted as 60): 609.8 J/(mol K)
Rotational constants (GHz): 0.369, 0.277, 0.190

## C[C@@H](O)O[C@@H](c1ncno1)N1CC[C@H]1SC1CCCCC1, C14H23N3O3S

Vibrational wavenumbers, cm⁻¹: 18, 27, 43, 56, 67, 69, 95, 104, 115, 139, 147, 181, 204, 221, 238, 256, 264, 315, 321, 341, 359, 383, 402, 419, 452, 473, 495, 502, 571, 580, 594, 645, 674, 694, 718, 782, 797, 827, 835, 862, 873, 885, 897, 901, 915, 917, 939, 944, 960, 971, 975, 1009, 1030, 1037, 1051, 1058, 1067, 1074, 1094, 1104, 1112, 1125, 1135, 1139, 1162, 1170, 1186, 1190, 1216, 1238, 1247, 1251, 1254, 1268, 1294, 1300, 1302, 1305, 1321, 1326, 1334, 1336, 1357, 1363, 1380, 1387, 1390, 1391, 1393, 1398, 1430, 1453, 1481, 1488, 1490, 1492, 1493, 1497, 1501, 1509, 1520, 1523, 1614, 3006, 3014, 3017, 3023, 3025, 3028, 3028, 3038, 3038, 3051, 3052, 3068, 3074, 3079, 3085, 3087, 3095, 3110, 3135, 3149, 3163, 3271, 3726
Zero-point energy: 981.6 kJ/mol
Entropy at 298.15 K (vibrations below 60 cm^-1 counted as 60): 620.8 J/(mol K)
Rotational constants (GHz): 0.394, 0.222, 0.193

## C[C@@H](O)O[C@H](c1ncno1)N1CC[C@@H]1SC1CCCCC1, C14H23N3O3S

Vibrational wavenumbers, cm⁻¹: 24, 24, 35, 40, 66, 74, 86, 109, 114, 140, 164, 186, 215, 222, 240, 242, 274, 287, 315, 323, 354, 360, 398, 427, 440, 459, 498, 506, 530, 575, 616, 625, 653, 745, 762, 786, 800, 824, 842, 856, 868, 895, 908, 911, 921, 926, 937, 938, 951, 970, 982, 1012, 1022, 1029, 1052, 1069, 1071, 1091, 1096, 1101, 1108, 1124, 1130, 1154, 1166, 1176, 1187, 1208, 1222, 1232, 1242, 1254, 1262, 1270, 1290, 1297, 1304, 1320, 1324, 1337, 1339, 1348, 1359, 1371, 1371, 1381, 1383, 1389, 1393, 1403, 1428, 1463, 1483, 1490, 1491, 1493, 1496, 1499, 1500, 1510, 1520, 1526, 1628, 2996, 3002, 3006, 3017, 3018, 3022, 3024, 3027, 3047, 3052, 3066, 3076, 3077, 3078, 3084, 3100, 3104, 3110, 3131, 3150, 3172, 3274, 3638
Zero-point energy: 981.7 kJ/mol
Entropy at 298.15 K (vibrations below 60 cm^-1 counted as 60): 621.7 J/(mol K)
Rotational constants (GHz): 0.371, 0.206, 0.192

## C[C@@H](O)O[C@@]1(C(F)F)C[C@@H]1N, C6H11F2NO2

Vibrational wavenumbers, cm⁻¹: 57, 68, 70, 145, 163, 209, 231, 248, 281, 318, 327, 340, 419, 460, 464, 523, 565, 605, 645, 812, 850, 866, 903, 933, 962, 980, 1026, 1061, 1082, 1097, 1116, 1135, 1137, 1162, 1177, 1274, 1284, 1317, 1330, 1382, 1394, 1419, 1428, 1448, 1455, 1492, 1500, 1504, 1663, 3048, 3108, 3128, 3134, 3145, 3151, 3155, 3261, 3512, 3598, 3812
Zero-point energy: 468.8 kJ/mol
Entropy at 298.15 K (vibrations below 60 cm^-1 counted as 60): 446.9 J/(mol K)
Rotational constants (GHz): 1.485, 0.874, 0.659